## Effects of one substituent, calculated (isolated molecules, 298.15 K, machine-learned potential, ±0.5 kcal/mol)

### Bond dissociation enthalpy

substituent: molecule, product, bond dissociation enthalpy (kcal/mol)
trimethylsilyl: C[Si](C)(C)C(O)(O)CC1CO1, C[Si](C)(C)C([O])(O)CC1CO1 + [H], 92.5
amino: NC(O)(O)CC1CO1, NC([O])(O)CC1CO1 + [H], 105.6
dimethylamino: CN(C)C(O)(O)CC1CO1, CN(C)C([O])(O)CC1CO1 + [H], 105.9
H: OC(O)CC1CO1, [O]C(O)CC1CO1 + [H], 107.3
allyl: C=CCC(O)(O)CC1CO1, C=CCC([O])(O)CC1CO1 + [H], 108.7
chloromethyl: OC(O)(CCl)CC1CO1, [O]C(O)(CCl)CC1CO1 + [H], 109.3
fluoro: OC(O)(F)CC1CO1, [O]C(O)(F)CC1CO1 + [H], 114.4

H: CSCNC(=O)c1ccccc1, CSCNC(=O)c1[c]cccc1 + [H], 110.7
hydroxymethyl: CSCNC(=O)c1cccc(CO)c1, CSCNC(=O)c1[c]ccc(CO)c1 + [H], 110.9
carbamoyl: CSCNC(=O)c1cccc(C(N)=O)c1, CSCNC(=O)c1[c]ccc(C(N)=O)c1 + [H], 110.9
methyl: CSCNC(=O)c1cccc(C)c1, CSCNC(=O)c1[c]ccc(C)c1 + [H], 111.0
isopropyl: CSCNC(=O)c1cccc(C(C)C)c1, CSCNC(=O)c1[c]ccc(C(C)C)c1 + [H], 111.0
tert-butyl: CSCNC(=O)c1cccc(C(C)(C)C)c1, CSCNC(=O)c1[c]ccc(C(C)(C)C)c1 + [H], 111.0
ethyl: CCc1cccc(C(=O)NCSC)c1, CCc1cc[c]c(C(=O)NCSC)c1 + [H], 111.0
acetyl: CSCNC(=O)c1cccc(C(C)=O)c1, CSCNC(=O)c1[c]ccc(C(C)=O)c1 + [H], 111.1
vinyl: C=Cc1cccc(C(=O)NCSC)c1, C=Cc1cc[c]c(C(=O)NCSC)c1 + [H], 111.1
phenyl: CSCNC(=O)c1cccc(-c2ccccc2)c1, CSCNC(=O)c1[c]ccc(-c2ccccc2)c1 + [H], 111.2
cyclopropyl: CSCNC(=O)c1cccc(C2CC2)c1, CSCNC(=O)c1[c]ccc(C2CC2)c1 + [H], 111.2
ethynyl: C#Cc1cccc(C(=O)NCSC)c1, C#Cc1cc[c]c(C(=O)NCSC)c1 + [H], 111.3
formyl: CSCNC(=O)c1cccc(C=O)c1, CSCNC(=O)c1[c]ccc(C=O)c1 + [H], 111.3
aminomethyl: CSCNC(=O)c1cccc(CN)c1, CSCNC(=O)c1[c]ccc(CN)c1 + [H], 111.4
mercapto: CSCNC(=O)c1cccc(S)c1, CSCNC(=O)c1[c]ccc(S)c1 + [H], 111.4
acetamido: CSCNC(=O)c1cccc(NC(C)=O)c1, CSCNC(=O)c1[c]ccc(NC(C)=O)c1 + [H], 111.4
methylthio: CSCNC(=O)c1cccc(SC)c1, CSCNC(=O)c1[c]ccc(SC)c1 + [H], 111.5
trifluoromethyl: CSCNC(=O)c1cccc(C(F)(F)F)c1, CSCNC(=O)c1[c]ccc(C(F)(F)F)c1 + [H], 111.5
bromo: CSCNC(=O)c1cccc(Br)c1, CSCNC(=O)c1[c]ccc(Br)c1 + [H], 111.5
methoxycarbonyl: COC(=O)c1cccc(C(=O)NCSC)c1, COC(=O)c1cc[c]c(C(=O)NCSC)c1 + [H], 111.5
cyano: CSCNC(=O)c1cccc(C#N)c1, CSCNC(=O)c1[c]ccc(C#N)c1 + [H], 111.5
chloro: CSCNC(=O)c1cccc(Cl)c1, CSCNC(=O)c1[c]ccc(Cl)c1 + [H], 111.6
carboxy: CSCNC(=O)c1cccc(C(=O)O)c1, CSCNC(=O)c1[c]ccc(C(=O)O)c1 + [H], 111.6
fluoro: CSCNC(=O)c1cccc(F)c1, CSCNC(=O)c1[c]ccc(F)c1 + [H], 111.7
methoxy: COc1cccc(C(=O)NCSC)c1, COc1cc[c]c(C(=O)NCSC)c1 + [H], 111.8
hydroxy: CSCNC(=O)c1cccc(O)c1, CSCNC(=O)c1[c]ccc(O)c1 + [H], 111.8
amino: CSCNC(=O)c1cccc(N)c1, CSCNC(=O)c1[c]ccc(N)c1 + [H], 111.8
dimethylamino: CSCNC(=O)c1cccc(N(C)C)c1, CSCNC(=O)c1[c]ccc(N(C)C)c1 + [H], 111.9
acetoxy: CSCNC(=O)c1cccc(OC(C)=O)c1, CSCNC(=O)c1[c]ccc(OC(C)=O)c1 + [H], 111.9
methylsulfonyl: CSCNC(=O)c1cccc(S(C)(=O)=O)c1, CSCNC(=O)c1[c]ccc(S(C)(=O)=O)c1 + [H], 112.0
nitro: CSCNC(=O)c1cccc([N+](=O)[O-])c1, CSCNC(=O)c1[c]ccc([N+](=O)[O-])c1 + [H], 112.2

### Deprotonation enthalpy

substituent: molecule, product, deprotonation enthalpy (kcal/mol)
4-nitrophenyl: COC(=O)CCC(=O)c1ccc([N+](=O)[O-])cc1, COC(=O)[CH-]CC(=O)c1ccc([N+](=O)[O-])cc1, 350.3
hydroxymethyl: COC(=O)CCC(=O)CO, COC(=O)[CH-]CC(=O)CO, 354.0
methylsulfonyl: COC(=O)CCC(=O)S(C)(=O)=O, COC(=O)[CH-]CC(=O)S(C)(=O)=O, 354.8
4-methoxyphenyl: COC(=O)CCC(=O)c1ccc(OC)cc1, COC(=O)[CH-]CC(=O)c1ccc(OC)cc1, 360.1
H: COC(=O)CCC=O, COC(=O)[CH-]CC=O, 361.8
methyl: COC(=O)CCC(C)=O, COC(=O)[CH-]CC(C)=O, 362.6